Computed positions (Å), relaxed positions (Å), forces (eV/Å, ±0.009) and work on the way back, half of force times distance (eV), distorted molecules. Atoms in the order of the SMILES, hydrogens last

# NC/C=C/C=C\C=C/c1ccc(F)cc1

N1: at (4.35, -3.79, 1.42); relaxed (4.34, -3.82, 1.40); force (-0.92, -2.61, -0.04); work (0.04)
C2: at (4.35, -2.57, 0.70); relaxed (4.35, -2.54, 0.70); force (-0.34, 1.72, -0.10); work (0.03)
C3: at (3.30, -1.67, 1.27); relaxed (3.29, -1.65, 1.27); force (-0.55, 0.72, 0.18); work (0.01)
C4: at (2.34, -1.07, 0.53); relaxed (2.32, -1.08, 0.54); force (0.55, -0.74, -0.08); work (0.00)
C5: at (1.33, -0.22, 1.07); relaxed (1.30, -0.23, 1.11); force (-0.46, 0.49, 2.02); work (0.04)
C6: at (0.29, 0.40, 0.46); relaxed (0.30, 0.39, 0.44); force (1.64, -1.53, -2.11); work (0.04)
C7: at (0.10, 0.35, -0.98); relaxed (0.12, 0.36, -1.00); force (0.58, -0.10, -1.07); work (0.02)
C8: at (-0.96, 0.82, -1.68); relaxed (-0.95, 0.83, -1.68); force (0.80, -0.16, 1.40); work (0.00)
C9: at (-2.17, 1.39, -1.15); relaxed (-2.19, 1.38, -1.13); force (-1.07, -0.41, 0.85); work (0.02)
C10: at (-2.82, 0.83, -0.01); relaxed (-2.81, 0.85, 0.01); force (-0.48, 0.61, 0.93); work (0.01)
C11: at (-3.99, 1.40, 0.52); relaxed (-3.99, 1.39, 0.50); force (0.45, 0.99, -2.00); work (0.02)
C12: at (-4.55, 2.52, -0.20); relaxed (-4.56, 2.47, -0.17); force (-0.94, -3.15, 4.18); work (0.15)
F13: at (-5.72, 2.99, 0.33); relaxed (-5.70, 2.99, 0.30); force (0.81, 0.17, -0.79); work (0.02)
C14: at (-3.99, 2.97, -1.30); relaxed (-4.00, 3.00, -1.31); force (-0.53, 2.60, -2.34); work (0.05)
C15: at (-2.81, 2.44, -1.78); relaxed (-2.82, 2.45, -1.79); force (1.44, -0.17, -1.26); work (0.00)
H16: at (3.47, -4.33, 1.23); relaxed (3.48, -4.31, 1.21); force (1.17, 0.89, 0.34); work (0.01)
H17: at (5.08, -4.39, 1.04); relaxed (5.10, -4.41, 1.08); force (-0.02, 0.02, 0.26); work (0.00)
H18: at (5.31, -2.09, 0.85); relaxed (5.33, -2.08, 0.87); force (0.38, 0.12, 0.19); work (0.01)
H19: at (4.23, -2.61, -0.37); relaxed (4.21, -2.61, -0.38); force (-0.24, -0.29, -0.51); work (0.00)
H20: at (3.32, -1.51, 2.36); relaxed (3.31, -1.49, 2.34); force (0.03, -0.13, -0.64); work (0.00)
H21: at (2.31, -1.29, -0.53); relaxed (2.29, -1.27, -0.53); force (0.08, 0.08, -0.03); work (0.00)
H22: at (1.35, -0.09, 2.18); relaxed (1.35, -0.09, 2.18); force (0.19, -0.13, -0.95); work (0.00)
H23: at (-0.37, 0.96, 1.01); relaxed (-0.40, 0.98, 1.01); force (-1.40, 1.16, 1.28); work (0.03)
H24: at (0.94, -0.04, -1.62); relaxed (0.94, -0.03, -1.59); force (-0.90, 0.38, 0.92); work (0.02)
H25: at (-0.87, 0.85, -2.73); relaxed (-0.88, 0.84, -2.76); force (0.13, -0.07, -1.42); work (0.02)
H26: at (-2.39, -0.02, 0.53); relaxed (-2.38, -0.01, 0.50); force (-0.05, 0.15, -0.40); work (0.01)
H27: at (-4.50, 0.99, 1.37); relaxed (-4.48, 0.99, 1.37); force (-0.10, -0.09, 0.29); work (0.00)
H28: at (-4.48, 3.81, -1.81); relaxed (-4.48, 3.83, -1.81); force (0.34, -0.38, 0.08); work (0.00)
H29: at (-2.34, 2.83, -2.71); relaxed (-2.36, 2.85, -2.68); force (-0.59, -0.13, 0.81); work (0.02)

Sum of the work: 0.57 eV. Energy above the relaxed shape: 0.60 eV

# C#C[C@H](O)[C@H](O)C[SiH3]

C1: at (-1.66, 2.31, 0.92); relaxed (-1.67, 2.33, 0.90); force (-1.04, 0.38, 0.70); work (0.00)
C2: at (-0.81, 1.97, 0.15); relaxed (-0.79, 1.98, 0.17); force (0.96, 0.15, -0.33); work (0.01)
C3: at (0.26, 1.50, -0.76); relaxed (0.25, 1.47, -0.75); force (-1.33, -1.54, 0.18); work (0.03)
O4: at (0.01, 1.83, -2.09); relaxed (-0.01, 1.86, -2.09); force (0.93, 1.20, -0.29); work (0.01)
C5: at (0.33, -0.03, -0.66); relaxed (0.34, -0.05, -0.66); force (0.25, -0.45, 1.10); work (0.01)
O6: at (-0.88, -0.60, -1.08); relaxed (-0.89, -0.61, -1.10); force (-0.38, -0.30, -0.79); work (0.01)
C7: at (0.73, -0.57, 0.71); relaxed (0.75, -0.56, 0.72); force (0.83, 1.00, 0.26); work (0.01)
Si8: at (0.68, -2.43, 0.85); relaxed (0.66, -2.43, 0.85); force (-0.61, 0.10, 0.15); work (0.01)
H9: at (-2.46, 2.66, 1.56); relaxed (-2.44, 2.68, 1.55); force (0.53, -0.25, -0.39); work (0.00)
H10: at (1.23, 1.85, -0.50); relaxed (1.21, 1.91, -0.49); force (0.80, 0.86, 0.31); work (0.02)
H11: at (-0.74, 1.33, -2.37); relaxed (-0.74, 1.31, -2.39); force (-0.86, -0.65, -0.27); work (0.01)
H12: at (1.07, -0.37, -1.36); relaxed (1.07, -0.37, -1.40); force (0.27, 0.01, -0.55); work (0.01)
H13: at (-1.57, -0.42, -0.45); relaxed (-1.56, -0.38, -0.45); force (-0.13, 0.17, 0.33); work (0.00)
H14: at (1.76, -0.20, 0.95); relaxed (1.76, -0.23, 0.94); force (-0.63, -0.38, -0.23); work (0.01)
H15: at (0.11, -0.10, 1.48); relaxed (0.10, -0.11, 1.48); force (-0.14, -0.14, 0.01); work (0.00)
H16: at (1.40, -2.86, 2.06); relaxed (1.38, -2.85, 2.07); force (0.13, -0.04, 0.18); work (0.00)
H17: at (1.31, -3.03, -0.31); relaxed (1.31, -3.04, -0.32); force (0.20, -0.18, -0.35); work (0.00)
H18: at (-0.72, -2.91, 0.96); relaxed (-0.73, -2.90, 0.95); force (0.21, 0.05, -0.02); work (0.00)

Sum of the work: 0.14 eV. Energy above the relaxed shape: 0.16 eV